## Enthalpies of isomers, computed (gas phase, 298.15 K)

### C14H16N2O (±0.7 kcal/mol)

{"isomer": "C[C@@H](c1ncon1)[C@@H]1CCCc2ccccc21", "enthalpy_above_the_lowest_of_these_kcal_per_mol": 0.0}
{"isomer": "c1cc2ccc(NC[C@@H]3CO[C@H]4C[C@@H]34)cc2[nH]1", "enthalpy_above_the_lowest_of_these_kcal_per_mol": 16.0}

### C15H25FN2O3S (±0.3 kcal/mol)

{"isomer": "COC(=O)[C@@H]1C[C@H](NC[C@@H]2C[C@@H]3CS[C@@H](F)[C@@H](O)[C@@H]3C2)CN1", "enthalpy_above_the_lowest_of_these_kcal_per_mol": 0.5}
{"isomer": "COC(=O)[C@@H]1C[C@@H](NC[C@@H]2C[C@@H]3CS[C@@H](F)[C@H](O)[C@H]3C2)CN1", "enthalpy_above_the_lowest_of_these_kcal_per_mol": 1.4}
{"isomer": "COC(=O)[C@@H]1C[C@@H](NC[C@@H]2C[C@@H]3CS[C@H](F)[C@H](O)[C@@H]3C2)CN1", "enthalpy_above_the_lowest_of_these_kcal_per_mol": 0.7}
{"isomer": "COC(=O)[C@@H]1C[C@@H](NC[C@@H]2C[C@@H]3CS[C@@H](F)[C@@H](O)[C@@H]3C2)CN1", "enthalpy_above_the_lowest_of_these_kcal_per_mol": 0.0}

### C10H16O2 (±0.2 kcal/mol)

{"isomer": "O=C(O)[C@@H]1CCCC[C@@H]1C1CC1", "enthalpy_above_the_lowest_of_these_kcal_per_mol": 1.7}
{"isomer": "O=C(O)[C@@H]1CCCC[C@H]1C1CC1", "enthalpy_above_the_lowest_of_these_kcal_per_mol": 0.0}